**Bond dissociation enthalpies (calculated, isolated molecules, 298.15 K, from a machine-learned potential, ±0.4 kcal/mol)**

**C#CCNCS**

bond  radicals formed    bond dissociation enthalpy (kcal/mol)
C-C   [C]#C + [CH2]NCS   116.0
C-N   C#C[CH2] + [NH]CS  71.1
C-N   C#CC[NH] + [CH2]S  79.1
C-S   C#CCN[CH2] + [SH]  69.5
C-H   [C]#CCNCS + [H]    133.2
C-H   C#C[CH]NCS + [H]   82.7
N-H   C#CC[N]CS + [H]    96.6
C-H   C#CCN[CH]S + [H]   90.8
S-H   C#CCNC[S] + [H]    87.2

**C#CCNCS(C)(=O)=O**

bond  radicals formed             bond dissociation enthalpy (kcal/mol)
C-C   [C]#C + [CH2]NCS(C)(=O)=O   116.0
C-N   C#C[CH2] + CS(=O)(=O)C[NH]  72.0
C-N   C#CC[NH] + [CH2]S(C)(=O)=O  87.4
C-S   C#CCN[CH2] + C[S](=O)=O     65.9
C-S   C#CCNC[S](=O)=O + [CH3]     68.2
C-H   [C]#CCNCS(C)(=O)=O + [H]    133.1
C-H   C#C[CH]NCS(C)(=O)=O + [H]   80.4
N-H   C#CC[N]CS(C)(=O)=O + [H]    97.2
C-H   C#CCN[CH]S(C)(=O)=O + [H]   90.2
C-H   C#CCNCS([CH2])(=O)=O + [H]  104.6